Calculated isomers of C17H24N2O3S2 (isolated molecules, 298.15 K, ±4 kJ/mol)

isomer	enthalpy above the lowest of these (kJ/mol)
O/N=C/c1cscc1[C@@H](O)CO[C@@H]1C[C@@H]2CCS[C@@]23CCNC[C@H]13	101.2
C=C[C@@H](C(=O)c1ccccn1)[C@@H]1[C@@H](S)C[C@@H](S(C)(=O)=O)N[C@@H]1CC	0.0